**Reaction energies (calculated, gas phase, 298.15 K, from a machine-learned potential, ±3 kJ/mol)**

reaction	type	ΔH (kJ/mol)	Gibbs energy of reaction (kJ/mol)	log10 K
Clc1ccc(Cl)s1 + O[N+](=O)[O-] (nitric acid) = O=[N+]([O-])c1cc(Cl)sc1Cl + O (water)	nitration of the aromatic ring with nitric acid	-98.8	-94.7	16.6
Clc1ccc(Cl)s1 + ClCl (chlorine) = Clc1cc(Cl)c(Cl)s1 + Cl (hydrogen chloride)	chlorination of the aromatic ring	-110.4	-110.4	19.3
N#Cc1ccc(C#N)s1 + ClCl (chlorine) = N#Cc1cc(Cl)c(C#N)s1 + Cl (hydrogen chloride)	chlorination of the aromatic ring	-105.6	-105.6	18.5
N#Cc1ccc(C#N)s1 + O (water) = N#Cc1ccc(C(N)=O)s1	addition of water to the C≡N bond	-86.4	-41.7	7.3
N#Cc1ccc(C#N)s1 + C (methane) = C#N (hydrogen cyanide) + Cc1ccc(C#N)s1	exchange of groups with methane	16.9	11.4	-2.0
N#Cc1ccc(C#N)s1 + O[N+](=O)[O-] (nitric acid) = N#Cc1cc([N+](=O)[O-])c(C#N)s1 + O (water)	nitration of the aromatic ring with nitric acid	-87.3	-83.6	14.6
N#Cc1ccc(C=O)s1 + NO (hydroxylamine) = N#Cc1ccc(C=NO)s1 + O (water)	oxime formation	-57.2	-51.8	9.1
N#Cc1ccc(C=O)s1 + OO (hydrogen peroxide) = N#Cc1ccc(C(=O)O)s1 + O (water)	oxidation of the C(=O)-H group with hydrogen peroxide	-362.5	-357.0	62.5
N#Cc1ccc(C=O)s1 + C (methane) = C#N (hydrogen cyanide) + Cc1ccc(C=O)s1	exchange of groups with methane	20.4	16.5	-2.9
N#Cc1ccc(C=O)s1 + O (water) = NC(=O)c1ccc(C=O)s1	addition of water to the C≡N bond	-84.2	-38.7	6.8
N#Cc1ccc(C=O)s1 + CN (methylamine) = CN=Cc1ccc(C#N)s1 + O (water)	imine formation with methylamine	-29.4	-24.2	4.2
N#Cc1ccc(C=O)s1 + [H][H] (hydrogen) = N#Cc1ccc(CO)s1	hydrogenation of the C=O bond	-63.2	-28.6	5.0
N#Cc1ccc(C=O)s1 + O[N+](=O)[O-] (nitric acid) = N#Cc1sc(C=O)cc1[N+](=O)[O-] + O (water)	nitration of the aromatic ring with nitric acid	-92.6	-87.2	15.3
N#Cc1ccc(C=O)s1 + CO (methanol) = COC(O)c1ccc(C#N)s1	addition of methanol to the carbonyl group	-40.3	12.0	-2.1
N#Cc1ccc(CN)s1 + C (methane) = CN (methylamine) + Cc1ccc(C#N)s1	exchange of groups with methane	15.2	6.5	-1.1
N#Cc1ccc(CN)s1 + O (water) = NCc1ccc(C(N)=O)s1	addition of water to the C≡N bond	-81.2	-34.9	6.1
N#Cc1ccc(CN)s1 + ClCl (chlorine) = N#Cc1sc(CN)cc1Cl + Cl (hydrogen chloride)	chlorination of the aromatic ring	-111.3	-108.9	19.1
N#Cc1ccc(CN)s1 + C (methane) = C#N (hydrogen cyanide) + Cc1ccc(CN)s1	exchange of groups with methane	31.6	28.1	-4.9
N#Cc1ccc(CN)s1 + ClCl (chlorine) = N#Cc1ccc(C(N)Cl)s1 + Cl (hydrogen chloride)	chlorination of a saturated carbon	-141.8	-136.9	24.0
N#Cc1ccc(CN)s1 + ClCl (chlorine) = N#Cc1cc(Cl)c(CN)s1 + Cl (hydrogen chloride)	chlorination of the aromatic ring	-115.7	-113.2	19.8
N#Cc1ccc(CN)s1 + O[N+](=O)[O-] (nitric acid) = N#Cc1cc([N+](=O)[O-])c(CN)s1 + O (water)	nitration of the aromatic ring with nitric acid	-114.3	-105.6	18.5
N#Cc1ccc(CN)s1 + O[N+](=O)[O-] (nitric acid) = N#Cc1sc(CN)cc1[N+](=O)[O-] + O (water)	nitration of the aromatic ring with nitric acid	-105.2	-98.5	17.3